Reaction energies (calculated, gas phase, 298.15 K, ±3 kJ/mol)

reaction,reaction enthalpy (kJ/mol),ΔG (kJ/mol)
NCC=NC(=O)CCF + ClCl (chlorine) → NCC=NC(=O)CC(F)Cl + Cl (hydrogen chloride),-128,-125